**Computed bond lengths and angles of COc1ccc(CC(=O)CN)cc1 (gas phase, atoms numbered as in the SMILES, hydrogens last)**

{"bond": "C1-O2", "length_angstrom": 1.414}
{"bond": "O2-C3", "length_angstrom": 1.359}
{"bond": "C3:C4", "length_angstrom": 1.390}
{"bond": "C4:C5", "length_angstrom": 1.396}
{"bond": "C5:C6", "length_angstrom": 1.387}
{"bond": "C6-C7", "length_angstrom": 1.510}
{"bond": "C7-C8", "length_angstrom": 1.516}
{"bond": "C8=O9", "length_angstrom": 1.211}
{"bond": "C8-C10", "length_angstrom": 1.519}
{"bond": "C10-N11", "length_angstrom": 1.446}
{"bond": "C6:C12", "length_angstrom": 1.400}
{"bond": "C12:C13", "length_angstrom": 1.382}
{"bond": "C13:C3", "length_angstrom": 1.397}

{"angle": "C1-O2-C3", "value_degrees": 116.8}
{"angle": "O2-C3-C4", "value_degrees": 124.5}
{"angle": "O2-C3-C13", "value_degrees": 115.7}
{"angle": "C4-C3-C13", "value_degrees": 119.7}
{"angle": "C3-C4-C5", "value_degrees": 119.3}
{"angle": "C4-C5-C6", "value_degrees": 121.6}
{"angle": "C5-C6-C7", "value_degrees": 121.6}
{"angle": "C5-C6-C12", "value_degrees": 118.3}
{"angle": "C7-C6-C12", "value_degrees": 120.1}
{"angle": "C6-C7-C8", "value_degrees": 109.7}
{"angle": "C7-C8-O9", "value_degrees": 121.9}
{"angle": "C7-C8-C10", "value_degrees": 116.3}
{"angle": "O9-C8-C10", "value_degrees": 121.9}
{"angle": "C8-C10-N11", "value_degrees": 116.0}